Tautomers (calculated, gas phase, 298.15 K, ±1.4 kJ/mol)

tautomer A: tautomer B; ΔH (A to B) (kJ/mol); ΔG (A to B) (kJ/mol)
CC(=O)C=CCCl: C=C(O)C=CCCl; 40.0; 42.2